# Conformers, computed (isolated molecules, atoms numbered as in the SMILES, hydrogens last, ±0.1 kcal/mol)

## C=C[C@@H](OC/C=C/[N+](=O)[O-])OC(C)=O

conformer	shape	relative energy (kcal/mol)
1	C1-C2-C3-O4 125°; C2-C3-O4-C5 -171°; C3-O4-C5-C6 172°; O4-C5-C6-C7 -1°; C6-C7-N8-O9 180°	0.00
2	C1-C2-C3-O4 126°; C2-C3-O4-C5 -171°; C3-O4-C5-C6 -83°; O4-C5-C6-C7 137°; C6-C7-N8-O9 -174°	0.16
3	C1-C2-C3-O4 12°; C2-C3-O4-C5 -165°; C3-O4-C5-C6 174°; O4-C5-C6-C7 2°; C6-C7-N8-O9 -180°	0.30
4	C1-C2-C3-O4 136°; C2-C3-O4-C5 -171°; C3-O4-C5-C6 177°; O4-C5-C6-C7 0°; C6-C7-N8-O9 -179°	0.38
5	C1-C2-C3-O4 -128°; C2-C3-O4-C5 56°; C3-O4-C5-C6 173°; O4-C5-C6-C7 -3°; C6-C7-N8-O9 -180°	1.01

## C=C[C@@H](OC/C=C\[N+](=O)[O-])OC(C)=O

conformer	shape	relative energy (kcal/mol)
1	C1-C2-C3-O4 137°; C2-C3-O4-C5 -172°; C3-O4-C5-C6 175°; O4-C5-C6-C7 180°; C6-C7-N8-O9 0°	0.00
2	C1-C2-C3-O4 124°; C2-C3-O4-C5 -172°; C3-O4-C5-C6 -89°; O4-C5-C6-C7 161°; C6-C7-N8-O9 -164°	0.32
3	C1-C2-C3-O4 4°; C2-C3-O4-C5 -171°; C3-O4-C5-C6 175°; O4-C5-C6-C7 179°; C6-C7-N8-O9 1°	0.45
4	C1-C2-C3-O4 -1°; C2-C3-O4-C5 -89°; C3-O4-C5-C6 -79°; O4-C5-C6-C7 -175°; C6-C7-N8-O9 178°	0.49
5	C1-C2-C3-O4 115°; C2-C3-O4-C5 -99°; C3-O4-C5-C6 -177°; O4-C5-C6-C7 -177°; C6-C7-N8-O9 -2°	0.62

## C=C[C@@H](OC/C=C/[N+](=O)[O-])Oc1ccccc1

conformer	shape	relative energy (kcal/mol)
1	C1-C2-C3-O4 -128°; C2-C3-O4-C5 59°; C3-O4-C5-C6 152°; O4-C5-C6-C7 -7°; C6-C7-N8-O9 179°	0.00
2	C1-C2-C3-O4 100°; C2-C3-O4-C5 57°; C3-O4-C5-C6 164°; O4-C5-C6-C7 -3°; C6-C7-N8-O9 -1°	0.78
3	C1-C2-C3-O4 100°; C2-C3-O4-C5 57°; C3-O4-C5-C6 168°; O4-C5-C6-C7 -2°; C6-C7-N8-O9 -1°	0.79
4	C1-C2-C3-O4 117°; C2-C3-O4-C5 -175°; C3-O4-C5-C6 176°; O4-C5-C6-C7 0°; C6-C7-N8-O9 -180°	1.65
5	C1-C2-C3-O4 129°; C2-C3-O4-C5 -177°; C3-O4-C5-C6 176°; O4-C5-C6-C7 -2°; C6-C7-N8-O9 0°	1.69

## C=C[C@@H](OC/C=C\[N+](=O)[O-])Oc1ccccc1

conformer	shape	relative energy (kcal/mol)
1	C1-C2-C3-O4 20°; C2-C3-O4-C5 68°; C3-O4-C5-C6 97°; O4-C5-C6-C7 180°; C6-C7-N8-O9 -2°	0.00
2	C1-C2-C3-O4 22°; C2-C3-O4-C5 73°; C3-O4-C5-C6 -170°; O4-C5-C6-C7 178°; C6-C7-N8-O9 -178°	0.43
3	C1-C2-C3-O4 -126°; C2-C3-O4-C5 -171°; C3-O4-C5-C6 178°; O4-C5-C6-C7 -178°; C6-C7-N8-O9 0°	0.87
4	C1-C2-C3-O4 18°; C2-C3-O4-C5 -172°; C3-O4-C5-C6 180°; O4-C5-C6-C7 -176°; C6-C7-N8-O9 177°	1.00
5	C1-C2-C3-O4 -135°; C2-C3-O4-C5 -171°; C3-O4-C5-C6 -87°; O4-C5-C6-C7 152°; C6-C7-N8-O9 17°	1.87

## C=C[C@@H](OC/C=C/[N+](=O)[O-])S(C)(=O)=O

conformer	shape	relative energy (kcal/mol)
1	C1-C2-C3-O4 3°; C2-C3-O4-C5 -150°; C3-O4-C5-C6 179°; O4-C5-C6-C7 1°; C6-C7-N8-O9 0°	0.00
2	C1-C2-C3-O4 3°; C2-C3-O4-C5 -150°; C3-O4-C5-C6 70°; O4-C5-C6-C7 -126°; C6-C7-N8-O9 0°	0.87
3	C1-C2-C3-O4 2°; C2-C3-O4-C5 -149°; C3-O4-C5-C6 179°; O4-C5-C6-C7 129°; C6-C7-N8-O9 -179°	1.18
4	C1-C2-C3-O4 159°; C2-C3-O4-C5 -152°; C3-O4-C5-C6 180°; O4-C5-C6-C7 1°; C6-C7-N8-O9 -180°	1.56
5	C1-C2-C3-O4 2°; C2-C3-O4-C5 -152°; C3-O4-C5-C6 -153°; O4-C5-C6-C7 115°; C6-C7-N8-O9 -2°	1.59

## C=C[C@@H](OC/C=C\[N+](=O)[O-])S(C)(=O)=O

conformer	shape	relative energy (kcal/mol)
1	C1-C2-C3-O4 2°; C2-C3-O4-C5 -147°; C3-O4-C5-C6 -179°; O4-C5-C6-C7 -177°; C6-C7-N8-O9 -179°	0.00
2	C1-C2-C3-O4 157°; C2-C3-O4-C5 -149°; C3-O4-C5-C6 179°; O4-C5-C6-C7 -174°; C6-C7-N8-O9 -1°	1.49
3	C1-C2-C3-O4 147°; C2-C3-O4-C5 -111°; C3-O4-C5-C6 -75°; O4-C5-C6-C7 178°; C6-C7-N8-O9 -177°	1.87
4	C1-C2-C3-O4 -1°; C2-C3-O4-C5 -157°; C3-O4-C5-C6 166°; O4-C5-C6-C7 48°; C6-C7-N8-O9 42°	1.97